## Isomers, calculated (isolated molecules, 298.15 K)

### C6H14BNO3 (±0.2 kcal/mol)

{"isomer": "CO[C@@H]1CCCN[C@@H]1B(O)O", "delta_h_relative_to_the_lowest_isomer_listed_kcal_per_mol": 0.0}
{"isomer": "CO[C@@H]1CCCN[C@H]1B(O)O", "delta_h_relative_to_the_lowest_isomer_listed_kcal_per_mol": 0.5}

### C10H18N2 (±0.2 kcal/mol)

{"isomer": "CC(C)(C)[C@@H]1CCC[C@@H](C#N)N1", "delta_h_relative_to_the_lowest_isomer_listed_kcal_per_mol": 0.0}
{"isomer": "CC(C)(C)[C@@H]1CCC[C@H](C#N)N1", "delta_h_relative_to_the_lowest_isomer_listed_kcal_per_mol": 1.2}

### C3H4F3NO3 (±0.2 kcal/mol)

{"isomer": "OC/C(=N\\O)OC(F)(F)F", "delta_h_relative_to_the_lowest_isomer_listed_kcal_per_mol": 0.0}
{"isomer": "OC/C(=N/O)OC(F)(F)F", "delta_h_relative_to_the_lowest_isomer_listed_kcal_per_mol": 0.7}

### C16H27N3S (±0.3 kcal/mol)

{"isomer": "CN(CC[C@@]12CCCCC[C@@H]1CNCC2)c1ccns1", "delta_h_relative_to_the_lowest_isomer_listed_kcal_per_mol": 0.0}
{"isomer": "CN(CC[C@@]12CCCCC[C@H]1CNCC2)c1ccns1", "delta_h_relative_to_the_lowest_isomer_listed_kcal_per_mol": 1.5}

### C5H12O3 (±0.4 kcal/mol)

{"isomer": "COC[C@@H](O)CCO", "delta_h_relative_to_the_lowest_isomer_listed_kcal_per_mol": 0.0}
{"isomer": "OCCCOCCO", "delta_h_relative_to_the_lowest_isomer_listed_kcal_per_mol": 1.0}
{"isomer": "COC(C)(CO)OC", "delta_h_relative_to_the_lowest_isomer_listed_kcal_per_mol": 1.3}
{"isomer": "COC(CCO)OC", "delta_h_relative_to_the_lowest_isomer_listed_kcal_per_mol": 4.2}
{"isomer": "COCC(O)COC", "delta_h_relative_to_the_lowest_isomer_listed_kcal_per_mol": 10.8}
{"isomer": "CC[C@@H](O)COOC", "delta_h_relative_to_the_lowest_isomer_listed_kcal_per_mol": 51.7}

### C10H14O2 (±0.5 kcal/mol)

{"isomer": "OCC(CO)Cc1ccccc1", "delta_h_relative_to_the_lowest_isomer_listed_kcal_per_mol": 0.0}
{"isomer": "CCc1oc(C=O)cc1C(C)C", "delta_h_relative_to_the_lowest_isomer_listed_kcal_per_mol": 6.6}
{"isomer": "CCOc1ccccc1OCC", "delta_h_relative_to_the_lowest_isomer_listed_kcal_per_mol": 12.9}
{"isomer": "C=C(C)[C@@H]1COC(=O)[C@H]1C1CC1", "delta_h_relative_to_the_lowest_isomer_listed_kcal_per_mol": 19.9}
{"isomer": "CC#C[C@@H]1CC[C@@H](C(=O)OC)C1", "delta_h_relative_to_the_lowest_isomer_listed_kcal_per_mol": 24.8}
{"isomer": "COC(=O)/C=C/C=C/C1CCC1", "delta_h_relative_to_the_lowest_isomer_listed_kcal_per_mol": 29.2}
{"isomer": "C=C/C=C(\\C(=C)C)C(=O)CCO", "delta_h_relative_to_the_lowest_isomer_listed_kcal_per_mol": 31.6}
{"isomer": "C#C/C(O)=C/C(=O)CC(C)(C)C", "delta_h_relative_to_the_lowest_isomer_listed_kcal_per_mol": 34.2}
{"isomer": "C=CC/C(=C\\C(=O)OC)C1CC1", "delta_h_relative_to_the_lowest_isomer_listed_kcal_per_mol": 36.0}
{"isomer": "C[C@@H](CCc1ccccc1)OO", "delta_h_relative_to_the_lowest_isomer_listed_kcal_per_mol": 52.2}
{"isomer": "COOc1ccc(C(C)C)cc1", "delta_h_relative_to_the_lowest_isomer_listed_kcal_per_mol": 60.6}
{"isomer": "C#C/C=C/CO[C@@H](C=C)COC", "delta_h_relative_to_the_lowest_isomer_listed_kcal_per_mol": 88.2}